Proton affinities, computed (gas phase, 298.15 K, ±1.9 kJ/mol)

N#CCC=NCC#N:

ion formed	atom	proton affinity (kJ/mol)
N#CCC=[NH+]CC#N	N	835
N#CCN=CCC#[NH+]	N	781
N#CCC=NCC#[NH+]	N	768

N#CCCCCN:

ion formed	atom	proton affinity (kJ/mol)
N#CCCCC[NH3+]	N	933
[NH+]#CCCCCN	N	827

CC(=O)NCC(=O)CO:

ion formed	atom	proton affinity (kJ/mol)
CC(=[OH+])NCC(=O)CO	O	896

Fc1nn[nH]n1:

ion formed	atom	proton affinity (kJ/mol)
Fc1n[nH]n[nH+]1	N	794
Fc1n[nH][nH+]n1	N	738
Fc1nn[nH][nH+]1	N	731

C=C(C)COP(=O)(O)O:

ion formed	atom	proton affinity (kJ/mol)
C=C(C)COP(O)(O)=[OH+]	O	873
C=C(C)C[OH+]P(=O)(O)O	O	759
C=C(C)COP(=O)(O)[OH2+]	O	747

O=C(C=CCO)CBr:

ion formed	atom	proton affinity (kJ/mol)
OCC=CC(=[OH+])CBr	O	868

CC(=O)NC(C)OO:

ion formed	atom	proton affinity (kJ/mol)
CC(=[OH+])NC(C)OO	O	896

OCCC(O)CCO:

ion formed	atom	proton affinity (kJ/mol)
OCCC([OH2+])CCO	O	911

CC(=O)Nc1nccs1:

ion formed	atom	proton affinity (kJ/mol)
CC(=O)Nc1[nH+]ccs1	N	933
CC(=[OH+])Nc1nccs1	O	901

OOCC=C[SiH3]:

ion formed	atom	proton affinity (kJ/mol)
O[OH+]CC=C[SiH3]	O	758
[OH2+]OCC=C[SiH3]	O	745

CC(=O)OC(C)CBr:

ion formed	atom	proton affinity (kJ/mol)
CC(=[OH+])OC(C)CBr	O	834
CC(=O)[OH+]C(C)CBr	O	770